Effects of one substituent, computed (isolated molecules, 298.15 K, ±0.5 kcal/mol)

Bond dissociation enthalpy:

| substituent | molecule | product | bond dissociation enthalpy (kcal/mol) |
| --- | --- | --- | --- |
| vinyl | C=Cc1cccnc1[N+](=O)[O-] | C=Cc1c[c]cnc1[N+](=O)[O-] + [H] | 114.1 |
| 2-furyl | O=[N+]([O-])c1ncccc1-c1ccco1 | O=[N+]([O-])c1nc[c]cc1-c1ccco1 + [H] | 114.2 |
| acetyl | CC(=O)c1cccnc1[N+](=O)[O-] | CC(=O)c1c[c]cnc1[N+](=O)[O-] + [H] | 114.4 |
| carbamoyl | NC(=O)c1cccnc1[N+](=O)[O-] | NC(=O)c1c[c]cnc1[N+](=O)[O-] + [H] | 114.6 |
| nitro | O=[N+]([O-])c1cccnc1[N+](=O)[O-] | O=[N+]([O-])c1c[c]cnc1[N+](=O)[O-] + [H] | 115.1 |

Deprotonation enthalpy:

| substituent | molecule | product | deprotonation enthalpy (kcal/mol) |
| --- | --- | --- | --- |
| 4-fluorophenyl | C=CNC(=O)Nc1ccc(F)cc1 | C=C[N-]C(=O)Nc1ccc(F)cc1 | 340.4 |
| dimethylphosphino | C=CNC(=O)NP(C)C | C=C[N-]C(=O)NP(C)C | 347.1 |
| amino | C=CNC(=O)NN | C=C[N-]C(=O)NN | 348.9 |
| H | C=CNC(N)=O | C=C[N-]C(N)=O | 351.3 |
| methyl | C=CNC(=O)NC | C=C[N-]C(=O)NC | 351.8 |

Oxime formation with NO:

| substituent | molecule | product | reaction enthalpy (kcal/mol) |
| --- | --- | --- | --- |
| acetamido | CC(=O)NCC(=O)COC(C)=O | CC(=O)NCC(COC(C)=O)=NO + O | -11.7 |
| phenyl | CC(=O)OCC(=O)Cc1ccccc1 | CC(=O)OCC(Cc1ccccc1)=NO + O | -11.0 |
| ethynyl | C#CCC(=O)COC(C)=O | C#CCC(COC(C)=O)=NO + O | -10.8 |
| 4-methoxyphenyl | COc1ccc(CC(=O)COC(C)=O)cc1 | COc1ccc(CC(COC(C)=O)=NO)cc1 + O | -10.8 |
| carboxy | CC(=O)OCC(=O)CC(=O)O | CC(=O)OCC(CC(=O)O)=NO + O | -10.5 |